Computed isomers (isolated molecules, 298.15 K):

C4H6FNO (±0.7 kJ/mol):

isomer: relative enthalpy (kJ/mol)
CCC(=O)/N=C/F: 0.0
CCC(=O)/N=C\F: 1.6

C11H13NO3 (±1 kJ/mol):

COc1ccc(/C=C/C(=O)OCN)cc1: 0.0
COc1ccc(/C=C\C(=O)OCN)cc1: 21.1

C2H5BN4O4S (±2 kJ/mol):

O=S(=O)(NB(O)O)c1cnn[nH]1: 0.0
OCON(B(O)O)c1nnsn1: 125.1

C12H18N9O2P (±1.4 kJ/mol):

CNc1ccnc(/N=C(\NOP(C)C)c2c(N)nnn2C(N)=O)c1: 0.0
CNc1ccnc(/N=C(/NOP(C)C)c2c(N)nnn2C(N)=O)c1: 12.6

C6H13BO4 (±2 kJ/mol):

CC[C@@H](O)CC(=O)CB(O)O: 0.0
CC(=O)C[C@@H](CO)CB(O)O: 29.8
C=CCC[C@@](O)(OC)B(O)O: 132.4
C=CC(CB(O)O)(OC)OC: 143.6
CO[C@@](O)(CC1CC1)B(O)O: 148.8

C16H25ClN2O3SSi (±1.4 kJ/mol):

CCO[C@@]1(C)[C@H](Cl)[C@H]1SCc1cccc([Si](C)(C)CN)c1[N+](=O)[O-]: 0.0
CCO[C@@]1(C)[C@@H](Cl)[C@@H]1SCc1cccc([Si](C)(C)CN)c1[N+](=O)[O-]: 3.8
CCO[C@@]1(C)[C@H](Cl)[C@@H]1SCc1cccc([Si](C)(C)CN)c1[N+](=O)[O-]: 6.9
CCO[C@]1(C)[C@H](Cl)[C@@H]1SCc1cccc([Si](C)(C)CN)c1[N+](=O)[O-]: 17.7

C16H27ClN2O (±4 kJ/mol):

O=C(C1CCCCCC1)[C@@H]1CN[C@H]2CCCN[C@]2(Cl)C1: 0.0
C[C@@]12CCC[C@@H]1CC[C@H](CO[C@]13CCN[C@H]1C[C@H]3Cl)N2: 124.6

C11H16BrN7O2S2 (±1.4 kJ/mol):

CC(C)S[C@@](/C=N/c1ncns1)([C@H](Br)Oc1nnno1)N(C)C: 0.0
CC(C)S[C@@](/C=N/c1ncns1)([C@@H](Br)Oc1nnno1)N(C)C: 4.9
CC(C)S[C@@](/C=N\c1ncns1)([C@H](Br)Oc1nnno1)N(C)C: 23.0
CC(C)S[C@@](/C=N\c1ncns1)([C@@H](Br)Oc1nnno1)N(C)C: 31.2